Conformers (calculated, isolated molecules, atoms numbered as in the SMILES, hydrogens last, machine-learned potential, ±0.004 eV)

**O=C/C=C\C(=O)OCOc1ccccc1**

conformer: shape | ΔE (eV)
1: O1-C2-C3-C4 -178°; C3-C4-C5-O6 0°; C4-C5-O7-C8 -176°; C5-O7-C8-O9 129°; O7-C8-O9-C10 -77° | 0.000
2: O1-C2-C3-C4 179°; C3-C4-C5-O6 5°; C4-C5-O7-C8 177°; C5-O7-C8-O9 -129°; O7-C8-O9-C10 77° | 0.001
3: O1-C2-C3-C4 -180°; C3-C4-C5-O6 0°; C4-C5-O7-C8 -180°; C5-O7-C8-O9 174°; O7-C8-O9-C10 78° | 0.010
4: O1-C2-C3-C4 -171°; C3-C4-C5-O6 -148°; C4-C5-O7-C8 -176°; C5-O7-C8-O9 86°; O7-C8-O9-C10 73° | 0.010
5: O1-C2-C3-C4 179°; C3-C4-C5-O6 5°; C4-C5-O7-C8 180°; C5-O7-C8-O9 179°; O7-C8-O9-C10 79° | 0.011

**O=C/C=C/C(=O)OCc1ccc(C(F)(F)F)cc1**

1: O1-C2-C3-C4 -179°; C3-C4-C5-O6 1°; C4-C5-O7-C8 -179°; C5-O7-C8-C9 84°; O7-C8-C9-C10 -100° | 0.000
2: O1-C2-C3-C4 -180°; C3-C4-C5-O6 2°; C4-C5-O7-C8 -179°; C5-O7-C8-C9 86°; O7-C8-C9-C10 85° | 0.001
3: O1-C2-C3-C4 -180°; C3-C4-C5-O6 -177°; C4-C5-O7-C8 -177°; C5-O7-C8-C9 84°; O7-C8-C9-C10 -98° | 0.012
4: O1-C2-C3-C4 179°; C3-C4-C5-O6 177°; C4-C5-O7-C8 177°; C5-O7-C8-C9 -81°; O7-C8-C9-C10 -75° | 0.014
5: O1-C2-C3-C4 -180°; C3-C4-C5-O6 -1°; C4-C5-O7-C8 180°; C5-O7-C8-C9 -179°; O7-C8-C9-C10 90° | 0.034

**O=C/C=C\C(=O)OCc1ccc(C(F)(F)F)cc1**

1: O1-C2-C3-C4 -179°; C3-C4-C5-O6 7°; C4-C5-O7-C8 178°; C5-O7-C8-C9 -83°; O7-C8-C9-C10 -77° | 0.000
2: O1-C2-C3-C4 180°; C3-C4-C5-O6 -7°; C4-C5-O7-C8 178°; C5-O7-C8-C9 -85°; O7-C8-C9-C10 -80° | 0.000
3: O1-C2-C3-C4 -180°; C3-C4-C5-O6 0°; C4-C5-O7-C8 -180°; C5-O7-C8-C9 180°; O7-C8-C9-C10 -89° | 0.031
4: O1-C2-C3-C4 -174°; C3-C4-C5-O6 -151°; C4-C5-O7-C8 -176°; C5-O7-C8-C9 83°; O7-C8-C9-C10 -99° | 0.051
5: O1-C2-C3-C4 -176°; C3-C4-C5-O6 -147°; C4-C5-O7-C8 -175°; C5-O7-C8-C9 85°; O7-C8-C9-C10 -96° | 0.052

**O=CCOC(=O)/C=C/C(=O)O**

1: O1-C2-C3-O4 -1°; C2-C3-O4-C5 -74°; C3-O4-C5-O6 -5°; O4-C5-C7-C8 179°; C7-C8-C9-O10 1° | 0.000
2: O1-C2-C3-O4 -177°; C2-C3-O4-C5 69°; C3-O4-C5-O6 -1°; O4-C5-C7-C8 -179°; C7-C8-C9-O10 2° | 0.012
3: O1-C2-C3-O4 -1°; C2-C3-O4-C5 -74°; C3-O4-C5-O6 -5°; O4-C5-C7-C8 178°; C7-C8-C9-O10 -180° | 0.013
4: O1-C2-C3-O4 177°; C2-C3-O4-C5 -70°; C3-O4-C5-O6 1°; O4-C5-C7-C8 179°; C7-C8-C9-O10 178° | 0.029
5: O1-C2-C3-O4 -179°; C2-C3-O4-C5 70°; C3-O4-C5-O6 -1°; O4-C5-C7-C8 1°; C7-C8-C9-O10 2° | 0.039